Tautomers, computed (gas phase, 298.15 K, ±0.8 kcal/mol)

| tautomer A | tautomer B | ΔH (A to B) (kcal/mol) | ΔG (A to B) (kcal/mol) |
| --- | --- | --- | --- |
| CC(=O)c1cc(O)c2ccncc2c1C(N)=O | CC(=O)c1cc(O)c2ccncc2c1C(=N)O | 13.5 | 13.5 |
| CC(=O)c1cc(O)c2ccncc2c1C(N)=O | C=C(O)C1=CC(=O)c2ccncc2C1=C(N)O | 30.0 | 31.4 |
| CC(=O)c1cc(O)c2ccncc2c1C(N)=O | CC(=O)C1=CC(=O)c2ccncc2C1=C(N)O | 16.4 | 17.6 |
| CC(=O)c1cc(O)c2ccncc2c1C(N)=O | C=C(O)c1cc(O)c2ccncc2c1C(N)=O | 9.4 | 10.0 |
| CC(=O)c1cc(OC(N)=O)ccc1B(O)OC(F)F | C=C(O)c1cc(OC(=N)O)ccc1B(O)OC(F)F | 37.9 | 38.3 |
| CC(=O)c1cc(OC(N)=O)ccc1B(O)OC(F)F | C=C(O)c1cc(OC(N)=O)ccc1B(O)OC(F)F | 17.0 | 17.2 |
| CC(=O)c1cc(OC(N)=O)ccc1B(O)OC(F)F | CC(=O)c1cc(OC(=N)O)ccc1B(O)OC(F)F | 19.6 | 20.1 |
| CC(=O)c1cc(Sc2ccnnn2)c(N)c(CC#N)n1 | CC(=O)C1=CC(Sc2ccnnn2)C(=N)C(=CC#N)N1 | 24.6 | 24.4 |
| CC(=O)c1cc(Sc2ccnnn2)c(N)c(CC#N)n1 | CC(=O)C1=CC(Sc2ccnnn2)C(=N)C(CC#N)=N1 | 29.4 | 29.1 |
| CC(=O)c1cc(Sc2ccnnn2)c(N)c(CC#N)n1 | C=C(O)C1C=C(Sc2ccnnn2)C(=N)C(CC#N)=N1 | 41.7 | 41.9 |
| CC(=O)c1cc(Sc2ccnnn2)c(N)c(CC#N)n1 | C=C(O)c1cc(Sc2ccnnn2)c(N)c(CC#N)n1 | 10.6 | 11.2 |